Bonds broken and formed, computed (gas phase, 298.15 K, bond dissociation enthalpies in kcal/mol, from a machine-learned potential, ±0.6 kcal/mol)

C=CC(C=O)c1ccc([N+](=O)[O-])cc1 + chlorine (ClCl) -> hydrogen chloride (Cl) + C=CC(Cl)(C=O)c1ccc([N+](=O)[O-])cc1; broken H-C in C=CC(C=O)c1ccc([N+](=O)[O-])cc1 75.6, Cl-Cl in chlorine (ClCl) 57.8; formed H-Cl in hydrogen chloride (Cl) 103.0, C-Cl in C=CC(Cl)(C=O)c1ccc([N+](=O)[O-])cc1 58.0; ΔH 133.4 - 161.0 = -27.6 kcal/mol

CC(=O)CC(CO)CC=O + bromine (BrBr) -> CC(=O)CC(CO)CBr + O=CBr; broken C-C in CC(=O)CC(CO)CC=O 83.3, Br-Br in bromine (BrBr) 46.0; formed C-Br in CC(=O)CC(CO)CBr 71.3, C-Br in O=CBr 67.7; ΔH 129.3 - 139.0 = -9.7 kcal/mol